# Calculated bond dissociation enthalpies of COCc1nc[nH]n1 (gas phase, 298.15 K, ±1.9 kJ/mol)

| bond | radicals formed | bond dissociation enthalpy (kJ/mol) |
| --- | --- | --- |
| C-O | methoxy radical, C[O] + [CH2]c1nc[nH]n1 | 310 |
| C-O | methyl radical, [CH3] + [O]Cc1nc[nH]n1 | 352 |
| C-H | CO[CH]c1nc[nH]n1 + hydrogen atom, [H] | 363 |
| C-H | [CH2]OCc1nc[nH]n1 + hydrogen atom, [H] | 403 |
| C-C | [CH2]OC + [c]1nc[nH]n1 | 443 |
| N-H | COCC1=N[N]C=N1 + hydrogen atom, [H] | 449 |
| C-H | COCc1n[c][nH]n1 + hydrogen atom, [H] | 493 |